**Computed tautomeric equilibria (isolated molecules, 298.15 K, ±2 kJ/mol)**

tautomer A        tautomer B        ΔH (A to B) (kJ/mol)  ΔG (A to B) (kJ/mol)
NCCC(N=O)c1ccco1  NCCC(=NO)c1ccco1  -85.6                 -80.8